A distorted molecule, calculated positions (Å), relaxed positions (Å), forces (eV/Å, ±0.009) and work on the way back, half of force times distance (eV). Atoms in the order of the SMILES, hydrogens last

C=C(C)CC(=N)C#CC

atom,x (Å),y (Å),z (Å),x0 (Å),y0 (Å),z0 (Å),Fx (eV/Å),Fy (eV/Å),Fz (eV/Å),work (eV)
C1,-0.880,2.188,0.367,-0.900,2.167,0.371,-2.727,1.307,0.507,0.015
C2,0.008,1.436,0.932,0.015,1.386,0.946,2.031,-2.559,1.147,0.079
C3,-0.148,0.801,2.302,-0.150,0.830,2.328,1.353,0.867,0.654,0.020
C4,1.281,1.021,0.208,1.285,1.006,0.229,-0.069,-0.152,0.858,0.010
C5,1.365,-0.457,-0.019,1.387,-0.481,0.002,2.013,-1.780,1.872,0.063
N6,2.311,-1.149,0.624,2.300,-1.153,0.596,-1.806,0.955,-1.480,0.029
C7,0.402,-1.100,-0.848,0.408,-1.064,-0.879,-0.992,-0.177,-1.023,0.010
C8,-0.441,-1.551,-1.608,-0.426,-1.531,-1.618,1.645,0.826,1.308,0.014
C9,-1.399,-2.114,-2.498,-1.433,-2.104,-2.505,-1.827,0.848,-0.278,0.036
H10,-0.745,2.520,-0.633,-0.761,2.552,-0.630,-0.055,0.454,-0.574,0.007
H11,-1.813,2.465,0.933,-1.808,2.441,0.892,1.036,-0.238,-0.878,0.023
H12,-1.037,1.163,2.767,-1.074,1.177,2.784,-0.808,0.092,0.263,0.018
H13,0.687,1.144,2.991,0.688,1.124,2.962,-0.704,-0.475,-0.872,0.017
H14,-0.140,-0.296,2.331,-0.158,-0.261,2.309,0.030,0.324,-0.362,0.009
H15,1.335,1.489,-0.746,1.326,1.515,-0.735,0.046,0.616,-0.764,0.004
H16,2.152,1.298,0.816,2.157,1.294,0.820,-0.166,-0.072,-0.226,-0.001
H17,2.215,-2.143,0.356,2.226,-2.137,0.340,0.024,0.491,0.158,0.000
H18,-2.318,-1.480,-2.552,-2.329,-1.489,-2.512,0.642,-0.481,0.229,0.003
H19,-1.057,-2.174,-3.501,-1.051,-2.168,-3.522,0.609,-0.042,-0.858,0.011
H20,-1.689,-3.092,-2.200,-1.704,-3.107,-2.179,-0.275,-0.803,0.314,0.011

Sum of the work: 0.378 eV. Energy above the relaxed shape: 0.381 eV